## Conformers, calculated (gas phase, atoms numbered as in the SMILES, hydrogens last, ±0.4 kJ/mol)

### CCO[C@]1(C)C[C@@](P(C)C)(C(F)(F)F)O[C@@]1(C)Cl

| conformer | shape | ΔE (kJ/mol) |
| --- | --- | --- |
| 1 | C1-C2-O3-C4 179°; C2-O3-C4-C5 64°; C6-C7-P8-C9 -159°; C6-C7-C11-F12 -178° | 0.00 |
| 2 | C1-C2-O3-C4 179°; C2-O3-C4-C5 53°; C6-C7-P8-C9 -168°; C6-C7-C11-F12 46° | 7.14 |
| 3 | C1-C2-O3-C4 -170°; C2-O3-C4-C5 -35°; C6-C7-P8-C9 -71°; C6-C7-C11-F12 45° | 8.32 |

### CCO[C@]1(C)CC[C@H](CO[C@H]2CCCSC2)C1

| conformer | shape | ΔE (kJ/mol) |
| --- | --- | --- |
| 1 | C1-C2-O3-C4 178°; C2-O3-C4-C5 64°; C7-C8-C9-O10 -54°; C8-C9-O10-C11 -162°; C9-O10-C11-C12 169°; O10 on C11 equatorial | 0.00 |
| 2 | C1-C2-O3-C4 167°; C2-O3-C4-C5 51°; C7-C8-C9-O10 66°; C8-C9-O10-C11 -105°; C9-O10-C11-C12 156°; O10 on C11 equatorial | 4.28 |
| 3 | C1-C2-O3-C4 -179°; C2-O3-C4-C5 62°; C7-C8-C9-O10 -178°; C8-C9-O10-C11 153°; C9-O10-C11-C12 159° | 13.19 |
| 4 | C1-C2-O3-C4 -171°; C2-O3-C4-C5 -61°; C7-C8-C9-O10 179°; C8-C9-O10-C11 176°; C9-O10-C11-C12 155° | 20.56 |
| 5 | C1-C2-O3-C4 172°; C2-O3-C4-C5 61°; C7-C8-C9-O10 178°; C8-C9-O10-C11 172°; C9-O10-C11-C12 154° | 21.31 |

### CCO[C@]1(C)CC[C@H]2CN(C(N)=O)[C@@H]2C1

| conformer | shape | ΔE (kJ/mol) |
| --- | --- | --- |
| 1 | C1-C2-O3-C4 180°; C2-O3-C4-C5 -61°; C9-N10-C11-N12 -41°; N10-C11-N12-H31 -25°; O3 on C4 equatorial; C5 on C4 axial; C9 on C8 equatorial; N10 on C14 equatorial | 0.00 |
| 2 | C1-C2-O3-C4 -179°; C2-O3-C4-C5 -60°; C9-N10-C11-N12 155°; N10-C11-N12-H31 165°; O3 on C4 equatorial; C5 on C4 axial; C9 on C8 equatorial; N10 on C14 equatorial | 0.90 |
| 3 | C1-C2-O3-C4 178°; C2-O3-C4-C5 59°; C9-N10-C11-N12 155°; N10-C11-N12-H31 165°; O3 on C4 equatorial; C5 on C4 axial; C9 on C8 equatorial; N10 on C14 equatorial | 2.41 |
| 4 | C1-C2-O3-C4 -165°; C2-O3-C4-C5 -168°; C9-N10-C11-N12 154°; N10-C11-N12-H31 26°; O3 on C4 equatorial; C5 on C4 axial; C9 on C8 equatorial; N10 on C14 equatorial | 3.20 |

### CCO[C@]1(C)CC[C@@H]2CN(C(N)=O)[C@H]2C1

| conformer | shape | ΔE (kJ/mol) |
| --- | --- | --- |
| 1 | C1-C2-O3-C4 175°; C2-O3-C4-C5 -69°; C9-N10-C11-N12 42°; N10-C11-N12-H31 164°; O3 on C4 axial; C5 on C4 equatorial; C9 on C8 equatorial; N10 on C14 equatorial | 0.00 |
| 2 | C1-C2-O3-C4 170°; C2-O3-C4-C5 -69°; C9-N10-C11-N12 -155°; N10-C11-N12-H31 -164°; O3 on C4 axial; C5 on C4 equatorial; C9 on C8 equatorial; N10 on C14 equatorial | 2.04 |
| 3 | C1-C2-O3-C4 -71°; C2-O3-C4-C5 -37°; C9-N10-C11-N12 42°; N10-C11-N12-H31 164°; O3 on C4 axial; C5 on C4 equatorial; C9 on C8 equatorial; N10 on C14 equatorial | 13.99 |
| 4 | C1-C2-O3-C4 74°; C2-O3-C4-C5 31°; C9-N10-C11-N12 40°; N10-C11-N12-H31 164°; O3 on C4 axial; C5 on C4 equatorial; C9 on C8 equatorial; N10 on C14 equatorial | 18.44 |

### CCO[C@]1(C)CCSC[C@H]1[C@H](N)CCO

| conformer | shape | ΔE (kJ/mol) |
| --- | --- | --- |
| 1 | C1-C2-O3-C4 -170°; C2-O3-C4-C5 64°; C9-C10-C11-N12 40°; C10-C11-N12-H32 -61°; C10-C11-C13-C14 -170°; O3 on C4 equatorial; C5 on C4 axial; C11 on C10 equatorial; hydrogen bond O15-H···N12 1.99 Å | 0.00 |
| 2 | C1-C2-O3-C4 172°; C2-O3-C4-C5 49°; C9-C10-C11-N12 31°; C10-C11-N12-H32 171°; C10-C11-C13-C14 -83°; O3 on C4 equatorial; C5 on C4 axial; C11 on C10 equatorial; hydrogen bond O15-H···O3 1.94 Å | 0.59 |
| 3 | C1-C2-O3-C4 175°; C2-O3-C4-C5 50°; C9-C10-C11-N12 33°; C10-C11-N12-H32 162°; C10-C11-C13-C14 54°; O3 on C4 equatorial; C5 on C4 axial; C11 on C10 equatorial; hydrogen bond N12-H···O15 2.23 Å | 9.12 |
| 4 | C1-C2-O3-C4 172°; C2-O3-C4-C5 42°; C9-C10-C11-N12 -54°; C10-C11-N12-H32 67°; C10-C11-C13-C14 -171°; hydrogen bond O15-H···N12 1.96 Å | 12.34 |
| 5 | C1-C2-O3-C4 171°; C2-O3-C4-C5 175°; C9-C10-C11-N12 38°; C10-C11-N12-H32 177°; C10-C11-C13-C14 -175°; O3 on C4 equatorial; C5 on C4 axial; C11 on C10 equatorial | 15.15 |

### CCO[C@]1(C)CCSC[C@@H]1[C@H](N)CCO

| conformer | shape | ΔE (kJ/mol) |
| --- | --- | --- |
| 1 | C1-C2-O3-C4 -171°; C2-O3-C4-C5 70°; C9-C10-C11-N12 150°; C10-C11-N12-H32 53°; C10-C11-C13-C14 -174°; O3 on C4 equatorial; C5 on C4 axial; C11 on C10 axial; hydrogen bond N12-H···O3 2.05 Å; hydrogen bond O15-H···N12 1.94 Å | 0.00 |
| 2 | C1-C2-O3-C4 -178°; C2-O3-C4-C5 66°; C9-C10-C11-N12 -173°; C10-C11-N12-H32 68°; C10-C11-C13-C14 53°; hydrogen bond N12-H···O3 2.20 Å; hydrogen bond O15-H···N12 1.97 Å | 12.22 |
| 3 | C1-C2-O3-C4 -172°; C2-O3-C4-C5 74°; C9-C10-C11-N12 -118°; C10-C11-N12-H32 172°; C10-C11-C13-C14 76°; O3 on C4 equatorial; C5 on C4 axial; C11 on C10 axial; hydrogen bond N12-H···O3 2.23 Å; hydrogen bond O15-H···O3 1.86 Å | 13.39 |
| 4 | C1-C2-O3-C4 -168°; C2-O3-C4-C5 72°; C9-C10-C11-N12 152°; C10-C11-N12-H32 -69°; C10-C11-C13-C14 180°; O3 on C4 equatorial; C5 on C4 axial; C11 on C10 axial; hydrogen bond N12-H···O3 2.05 Å | 17.03 |
| 5 | C1-C2-O3-C4 -168°; C2-O3-C4-C5 -40°; C9-C10-C11-N12 65°; C10-C11-N12-H32 -63°; C10-C11-C13-C14 -169°; hydrogen bond O15-H···N12 1.99 Å | 22.10 |